Computed geometry (gas phase, Å, at the energy minimum)

NCc1nc(CN[C@@H]2C[C@]([N+](=O)[O-])(C(F)(F)F)[C@H]2[N+](=O)[O-])ns1, C9H11F3N6O4S

Rotational constants (GHz): 0.410, 0.188, 0.171

34
NCc1nc(CN[C@@H]2C[C@]([N+](=O)[O-])(C(F)(F)F)[C@H]2[N+](=O)[O-])ns1
H -0.8931 0.2345 -2.3619
C 1.9905 -1.9778 2.4917
C -1.6595 1.5938 -0.2252
C -1.7372 2.3649 1.0890
H 1.2577 -2.5373 3.0723
F -2.5372 3.4233 0.9636
H 0.0525 2.7447 -0.8874
H 1.7147 0.9627 -1.2645
F -0.5164 2.8121 1.4061
C 1.4866 -1.7148 -1.0820
N 1.8691 -0.5637 2.8158
S 1.1129 -3.6149 0.3289
N 1.8740 -1.2367 0.1413
N -3.0640 1.3311 -0.7221
H 2.5322 -0.0312 2.2686
O -1.3622 -1.5904 0.9956
H 2.9758 -2.4080 2.7083
H 2.0857 -0.4146 3.7915
N -1.5085 -0.9862 -0.0551
H -0.0498 0.3591 0.5882
N 1.0586 -2.9512 -1.1798
H 0.9138 -1.2063 -3.0613
C -0.2592 0.7097 -1.6132
O -2.1860 -1.3541 -1.0023
H -1.2293 2.6780 -2.1315
H 2.5628 -0.7549 -2.6443
C -0.7958 0.3120 -0.2021
C 1.7092 -2.1780 1.0355
F -2.1604 1.6272 2.1015
O -3.3178 1.5936 -1.8825
O -3.8337 0.8575 0.0933
C 1.5390 -0.7937 -2.2716
N 1.1150 0.5660 -1.9775
C -0.7400 2.1435 -1.3269

CP(C)[C@@H]1SCC[C@@H]1[Si](C)(C)CC(N)=O, C10H22NOPSSi

Rotational constants (GHz): 0.627, 0.323, 0.253

37
CP(C)[C@@H]1SCC[C@@H]1[Si](C)(C)CC(N)=O
C 0.3054 -1.9590 1.2906
H 3.7181 1.8322 -1.3303
H -1.5188 2.5839 -3.1379
C -1.7724 1.8018 0.0795
P 1.6633 0.7391 -0.6803
H -2.4094 -0.6662 -2.0228
H -0.5208 -2.5949 1.6134
H 3.9450 0.9410 0.1891
C 1.4915 -2.0971 2.2387
Si -1.5869 -0.0795 0.2076
C -2.2470 2.1879 -1.2940
C 1.2172 0.3144 1.0775
S 2.5111 -0.6067 2.0018
H 2.9514 -1.3388 -0.6786
H 3.0936 2.5033 0.1766
C -3.0906 -0.7671 1.0716
C 2.2850 -0.8348 -1.3798
H -0.4161 -0.2463 2.3117
H -3.1650 -0.3977 2.0954
C 3.2621 1.5784 -0.3741
H 2.8338 -0.6007 -2.2923
H 0.5963 -2.2764 0.2888
H -2.5249 2.1232 0.7988
C -0.0847 -0.4785 1.2901
C -1.4781 -0.8591 -1.4864
N -1.2540 2.5098 -2.1716
H 1.4600 -1.4928 -1.6461
H -0.3067 2.2403 -1.9552
H -3.9914 -0.4579 0.5390
H 2.0987 -2.9755 2.0294
O -3.4250 2.1885 -1.6071
H -1.3587 -1.9411 -1.4053
H 1.1246 1.2921 1.5561
H -3.0765 -1.8574 1.1045
H -0.6606 -0.4643 -2.0875
H 1.1576 -2.1345 3.2741
H -0.8273 2.2906 0.3147

CP(C)[C@@H]1SCC[C@H]1[Si](C)(C)CC(N)=O, C10H22NOPSSi

Rotational constants (GHz): 0.565, 0.336, 0.262

37
CP(C)[C@@H]1SCC[C@H]1[Si](C)(C)CC(N)=O
H -2.1077 -1.9800 2.9167
H -2.5706 -1.7420 -1.2585
H -0.5669 -1.2605 -2.6064
C 2.9348 -0.6716 0.9759
H 2.5033 -2.2849 2.1304
C 1.1158 2.3774 -1.5680
H -2.9384 -1.5075 1.4160
H 1.8190 -0.3365 -3.2460
H -2.0587 2.0548 2.7802
H -2.4569 0.6979 3.8332
C -1.0235 -0.4435 -2.0457
H 2.0668 2.8269 -1.8576
H -3.3270 0.9044 2.2971
H 1.7744 1.1011 1.3941
C -1.9662 -1.6179 1.8985
H 3.3296 0.0594 -2.4155
P -1.0821 -0.0161 1.9771
H -0.9959 0.4524 -2.6702
C 2.3292 -0.3533 -2.2820
H 3.2419 1.3360 0.4228
C -2.3612 1.0082 2.7931
H 1.3406 -0.9931 2.2516
C -0.2869 -0.2092 -0.7179
O 3.9803 -1.1055 0.5236
H 2.4510 -1.3917 -1.9712
N 2.1439 -1.4058 1.8057
H -0.1029 -1.1953 -0.2741
H 0.6848 2.9988 -0.7818
C -2.4712 -0.7482 -1.6960
H -1.3709 -2.3556 1.3613
H -3.1455 -0.6639 -2.5459
C -1.2282 0.5821 0.2270
C 2.3899 0.6784 0.5977
H -0.9653 1.6428 0.2551
S -2.9208 0.5191 -0.4875
H 0.4512 2.4245 -2.4318
Si 1.3901 0.6179 -1.0009

C=C([C@@]12CO[C@@H]1C2)S(=O)(=O)CS(=O)(=O)NC(=O)OC, C9H13NO7S2

Rotational constants (GHz): 0.675, 0.216, 0.191

32
C=C([C@@]12CO[C@@H]1C2)S(=O)(=O)CS(=O)(=O)NC(=O)OC
H 3.6215 -2.8297 1.6401
C 2.2463 -1.1438 0.6915
C -4.9203 1.6364 -1.2627
O -0.3020 -2.3903 -0.8496
O 0.3536 2.6478 -1.5280
H 2.9577 0.5700 1.8500
H 3.4015 -1.5867 -1.1944
C 0.4712 -1.3418 2.4421
C 0.8589 -1.2315 1.1724
C 0.0634 0.1282 -1.1533
H -1.8251 1.8287 0.8661
H -4.9191 2.3224 -2.1042
C 3.4702 -1.9849 0.9859
O 0.6518 1.7796 0.7800
H -0.6143 0.0783 -2.0060
S -0.4112 -1.2026 -0.0573
H 3.3379 0.7369 0.1086
O -2.4440 1.5427 -2.1892
H 1.2098 -1.4392 3.2257
H -0.5759 -1.3356 2.7074
H -5.7906 1.7913 -0.6375
N -1.6010 2.0048 -0.1023
C 3.1849 0.0366 0.9294
C 2.8601 -2.0330 -0.3697
S -0.0164 1.7705 -0.4798
O -3.7927 1.8982 -0.4120
O -1.6640 -0.8570 0.5501
H 1.0914 -0.0297 -1.4773
C -2.6187 1.7880 -1.0260
H 2.2784 -2.9152 -0.5954
O 4.3174 -0.8525 1.1190
H -4.8806 0.6129 -1.6238

COc1ccc([C@@H](CC=O)CP(C)C)cc1, C13H19O2P

Rotational constants (GHz): 0.671, 0.279, 0.220

35
COc1ccc([C@@H](CC=O)CP(C)C)cc1
C -3.0726 0.1602 -2.7542
H -1.3628 -1.9230 -2.1167
C 2.4828 3.3813 2.9144
H 2.6289 2.2986 0.6638
O 1.5967 2.3147 3.1911
H -3.7442 -0.2866 -2.0184
C 0.3158 -1.4522 -0.8561
C -1.1251 -1.2085 -1.3258
C 0.4618 0.4056 2.4694
H 0.9707 -1.2911 -1.7151
H 2.1051 4.0073 2.1040
H -1.0589 1.6692 0.0524
H -2.6579 0.8965 0.0218
C 0.4866 -3.9117 -1.5061
H -2.3582 2.3746 -0.9133
C 1.6064 0.5543 -0.0448
P -1.4023 0.4711 -2.0519
H 3.4763 3.0121 2.6536
H 2.0486 0.6284 -1.0299
H -3.5022 1.1018 -3.0946
C 0.1490 -0.5319 1.5026
C 1.9340 1.5129 0.9165
C 1.3569 1.4386 2.1790
H 1.4611 -3.0192 0.1203
H 2.5421 3.9655 3.8264
H -0.2591 -3.1912 0.3306
H 0.5640 -4.9640 -1.1761
C 0.7139 -0.4741 0.2227
H -2.9932 -0.5050 -3.6129
H -0.5604 -1.3132 1.7457
O 0.4156 -3.6493 -2.6821
C -1.9184 1.4360 -0.5740
C 0.5036 -2.8959 -0.3976
H -1.8262 -1.3767 -0.5002
H 0.0217 0.3646 3.4555

C=CCCCOS(C)(=O)=O, C6H12O3S

Rotational constants (GHz): 2.036, 0.701, 0.626

22
C=CCCCOS(C)(=O)=O
H -0.2827 2.1312 -0.9967
H 2.0590 1.2110 -0.8418
H -1.1307 -2.9622 -2.0131
H -1.5413 0.9792 3.7838
H 1.2603 0.8371 -2.3621
H -0.7305 -2.3370 -0.3194
H 2.5229 -1.1083 -1.2971
C 0.5640 -1.7210 -1.8659
C -0.4857 -2.3774 -1.3730
H 1.3487 -1.0870 0.0100
H 0.0288 0.2792 3.3015
H 0.7646 -1.7670 -2.9318
C -0.0624 1.1003 -0.7304
S -1.3210 0.8908 1.4917
H -0.2334 2.0526 3.2088
C -0.6886 1.0721 3.1170
O 0.0487 1.0348 0.7208
C 1.2557 0.6252 -1.2905
O -2.1627 1.9951 1.1681
H -0.8804 0.4553 -1.0514
C 1.4873 -0.8697 -1.0497
O -1.8208 -0.4344 1.3215